**Computed reaction thermochemistry (gas phase, 298.15 K, ±0.02 eV)**

reaction: type | reaction enthalpy (eV)
N#CN(CO)C(=O)O ⇌ N#CN(C=O)C(=O)O + [H][H]: loss of hydrogen from the alcohol | 0.611
N#CN(CO)C(=O)O + CO ⇌ COC(=O)N(C#N)CO + O: esterification with methanol | -0.304
N#CN(CO)C(=O)O + O ⇌ NC(=O)N(CO)C(=O)O: addition of water to the C≡N bond | -1.647
N#CN(CO)C(=O)O + O ⇌ N#CNCO + O=C(O)O: hydrolysis of the C(=O)-N bond | 0.044